# Computed bond dissociation enthalpies (isolated molecules, 298.15 K, some bonds left out, ±2 kJ/mol)

## COC1(F)CCNCC1

bond: radicals formed | bond dissociation enthalpy (kJ/mol)
C-F: CO[C]1CCNCC1 + fluorine atom ([F]) | 501.6
C-H: COC1(F)[CH]CNCC1 + hydrogen atom ([H]) | 429.7
C-H: [CH2]OC1(F)CCNCC1 + hydrogen atom ([H]) | 406.9
N-H: COC1(F)CC[N]CC1 + hydrogen atom ([H]) | 401.3
C-O: methoxy radical (C[O]) + F[C]1CCNCC1 | 394.6
C-H: COC1(F)C[CH]NCC1 + hydrogen atom ([H]) | 387.7
C-O: methyl radical ([CH3]) + [O]C1(F)CCNCC1 | 342.0

## COC1(F)CCOC1

C-F: CO[C]1CCOC1 + fluorine atom ([F]) | 496.5
C-H: COC1(F)[CH]COC1 + hydrogen atom ([H]) | 421.8
C-H: [CH2]OC1(F)CCOC1 + hydrogen atom ([H]) | 409.7
C-O: methoxy radical (C[O]) + F[C]1CCOC1 | 399.9
C-H: COC1(F)C[CH]OC1 + hydrogen atom ([H]) | 396.5
C-H: COC1(F)[CH]OCC1 + hydrogen atom ([H]) | 393.5
C-O: methyl radical ([CH3]) + [O]C1(F)CCOC1 | 337.9

## COC1(N)CCC(OC(F)(F)F)CC1

C-F: COC1(N)CCC(O[C](F)F)CC1 + fluorine atom ([F]) | 532.9
C-O: COC1(N)CCC([O])CC1 + F[C](F)F | 441.7
N-H: COC1([NH])CCC(OC(F)(F)F)CC1 + hydrogen atom ([H]) | 426.2
C-O: COC1(N)CC[CH]CC1 + [O]C(F)(F)F | 421.7
C-H: COC1(N)C[CH]C(OC(F)(F)F)CC1 + hydrogen atom ([H]) | 420.8
C-H: COC1(N)[CH]CC(OC(F)(F)F)CC1 + hydrogen atom ([H]) | 420.5
C-H: COC1(N)CC[C](OC(F)(F)F)CC1 + hydrogen atom ([H]) | 412.7
C-H: [CH2]OC1(N)CCC(OC(F)(F)F)CC1 + hydrogen atom ([H]) | 400.0
C-N: CO[C]1CCC(OC(F)(F)F)CC1 + amino radical ([NH2]) | 371.9
C-O: methoxy radical (C[O]) + N[C]1CCC(OC(F)(F)F)CC1 | 353.7
C-O: methyl radical ([CH3]) + NC1([O])CCC(OC(F)(F)F)CC1 | 344.6

## COC1(NC(=O)c2cccs2)C(C)CC1(N)SC

C-H: COC1(NC(=O)c2cc[c]s2)C(C)CC1(N)SC + hydrogen atom ([H]) | 491.6
C-H: COC1(NC(=O)c2c[c]cs2)C(C)CC1(N)SC + hydrogen atom ([H]) | 483.4
C-H: COC1(NC(=O)c2[c]ccs2)C(C)CC1(N)SC + hydrogen atom ([H]) | 480.5
C-C: COC1(N[C]=O)C(C)CC1(N)SC + [c]1cccs1 | 447.0
C-H: COC1(NC(=O)c2cccs2)C(C)[CH]C1(N)SC + hydrogen atom ([H]) | 421.3
C-H: [CH2]C1CC(N)(SC)C1(NC(=O)c1cccs1)OC + hydrogen atom ([H]) | 420.3
N-H: COC1(NC(=O)c2cccs2)C(C)CC1([NH])SC + hydrogen atom ([H]) | 415.1
C-H: COC1(NC(=O)c2cccs2)[C](C)CC1(N)SC + hydrogen atom ([H]) | 412.4
C-H: [CH2]OC1(NC(=O)c2cccs2)C(C)CC1(N)SC + hydrogen atom ([H]) | 405.3
C-N: CO[C]1C(C)CC1(N)SC + [NH]C(=O)c1cccs1 | 400.1
C-N: COC1([NH])C(C)CC1(N)SC + O=[C]c1cccs1 | 397.1
C-H: [CH2]SC1(N)CC(C)C1(NC(=O)c1cccs1)OC + hydrogen atom ([H]) | 396.4
C-C: COC1(NC(=O)c2cccs2)[CH]CC1(N)SC + methyl radical ([CH3]) | 385.6
C-O: methoxy radical (C[O]) + CSC1(N)CC(C)[C]1NC(=O)c1cccs1 | 356.0
C-N: COC1(NC(=O)c2cccs2)[C](SC)CC1C + amino radical ([NH2]) | 352.1
C-S: COC1(NC(=O)c2cccs2)C(C)CC1(N)[S] + methyl radical ([CH3]) | 314.2
C-S: COC1(NC(=O)c2cccs2)[C](N)CC1C + C[S] | 290.6

## COC1(NC(C)=O)CC1

C-H: COC1(NC(C)=O)[CH]C1 + hydrogen atom ([H]) | 458.4
N-H: COC1([N]C(C)=O)CC1 + hydrogen atom ([H]) | 434.1
C-N: CO[C]1CC1 + CC([NH])=O | 430.0
C-H: [CH2]C(=O)NC1(OC)CC1 + hydrogen atom ([H]) | 411.6
C-H: [CH2]OC1(NC(C)=O)CC1 + hydrogen atom ([H]) | 406.2
C-O: methoxy radical (C[O]) + CC(=O)N[C]1CC1 | 382.4
C-N: COC1([NH])CC1 + acetyl radical (C[C]=O) | 379.3
C-C: COC1(N[C]=O)CC1 + methyl radical ([CH3]) | 366.6

## COC1(NCc2ccccc2Cl)NCCC1CCO

C-H: COC1(NCc2ccc[c]c2Cl)NCCC1CCO + hydrogen atom ([H]) | 477.5
C-H: COC1(NCc2c[c]ccc2Cl)NCCC1CCO + hydrogen atom ([H]) | 473.3
C-H: COC1(NCc2[c]cccc2Cl)NCCC1CCO + hydrogen atom ([H]) | 473.0
C-H: COC1(NCc2cc[c]cc2Cl)NCCC1CCO + hydrogen atom ([H]) | 472.8
O-H: COC1(NCc2ccccc2Cl)NCCC1CC[O] + hydrogen atom ([H]) | 444.1
N-H: COC1([N]Cc2ccccc2Cl)NCCC1CCO + hydrogen atom ([H]) | 414.3
N-H: COC1(NCc2ccccc2Cl)[N]CCC1CCO + hydrogen atom ([H]) | 411.6
C-H: COC1(NCc2ccccc2Cl)NCCC1[CH]CO + hydrogen atom ([H]) | 410.8
C-H: COC1(NCc2ccccc2Cl)NCC[C]1CCO + hydrogen atom ([H]) | 410.0
C-Cl: COC1(NCc2[c]cccc2)NCCC1CCO + chlorine atom ([Cl]) | 409.7
C-O: [CH2]CC1CCNC1(NCc1ccccc1Cl)OC + hydroxyl radical ([OH]) | 408.2
C-C: [CH2]NC1(OC)NCCC1CCO + Clc1[c]cccc1 | 407.7
C-H: COC1(NCc2ccccc2Cl)NC[CH]C1CCO + hydrogen atom ([H]) | 407.0
C-H: [CH2]OC1(NCc2ccccc2Cl)NCCC1CCO + hydrogen atom ([H]) | 401.9
C-H: COC1(NCc2ccccc2Cl)NCCC1C[CH]O + hydrogen atom ([H]) | 389.0
C-H: COC1(NCc2ccccc2Cl)N[CH]CC1CCO + hydrogen atom ([H]) | 388.7
C-C: COC1(NCc2ccccc2Cl)[CH]CCN1 + [CH2]CO | 382.0
C-C: [CH2]C1CCNC1(NCc1ccccc1Cl)OC + [CH2]O | 369.6
C-O: methoxy radical (C[O]) + OCCC1CCN[C]1NCc1ccccc1Cl | 365.4
C-N: CO[C]1NCCC1CCO + [NH]Cc1ccccc1Cl | 361.5
C-H: COC1(N[CH]c2ccccc2Cl)NCCC1CCO + hydrogen atom ([H]) | 360.4
C-O: methyl radical ([CH3]) + [O]C1(NCc2ccccc2Cl)NCCC1CCO | 346.4
C-N: COC1([NH])NCCC1CCO + [CH2]c1ccccc1Cl | 307.0

## COC1(NO)CC(SC)CCN1

C-H: COC1(NO)[CH]C(SC)CCN1 + hydrogen atom ([H]) | 428.4
C-H: COC1(NO)CC(SC)[CH]CN1 + hydrogen atom ([H]) | 423.3
N-H: COC1(NO)CC(SC)CC[N]1 + hydrogen atom ([H]) | 414.0
C-H: [CH2]OC1(NO)CC(SC)CCN1 + hydrogen atom ([H]) | 400.6
C-H: [CH2]SC1CCNC(NO)(OC)C1 + hydrogen atom ([H]) | 391.2
C-H: COC1(NO)CC(SC)C[CH]N1 + hydrogen atom ([H]) | 389.9
C-H: COC1(NO)C[C](SC)CCN1 + hydrogen atom ([H]) | 389.3
C-O: methoxy radical (C[O]) + CSC1CCN[C](NO)C1 | 360.4
N-H: COC1([N]O)CC(SC)CCN1 + hydrogen atom ([H]) | 355.6
C-O: methyl radical ([CH3]) + CSC1CCNC([O])(NO)C1 | 348.4
O-H: COC1(N[O])CC(SC)CCN1 + hydrogen atom ([H]) | 320.5
C-S: COC1(NO)CC([S])CCN1 + methyl radical ([CH3]) | 309.0
C-S: COC1(NO)C[CH]CCN1 + C[S] | 307.1
C-N: CO[C]1CC(SC)CCN1 + [NH]O | 300.4
N-O: COC1([NH])CC(SC)CCN1 + hydroxyl radical ([OH]) | 271.7